# Calculated bond lengths and angles (isolated molecules, atoms numbered as in the SMILES, hydrogens last)

## COC(=O)c1ccc2ccc([N+](=O)[O-])cc2n1

{"bond": "C1-O2", "length_angstrom": 1.433}
{"bond": "O2-C3", "length_angstrom": 1.327}
{"bond": "C3=O4", "length_angstrom": 1.208}
{"bond": "C3-C5", "length_angstrom": 1.502}
{"bond": "C5:C6", "length_angstrom": 1.417}
{"bond": "C6:C7", "length_angstrom": 1.366}
{"bond": "C7:C8", "length_angstrom": 1.414}
{"bond": "C8:C9", "length_angstrom": 1.416}
{"bond": "C9:C10", "length_angstrom": 1.369}
{"bond": "C10:C11", "length_angstrom": 1.409}
{"bond": "C11-N12", "length_angstrom": 1.471}
{"bond": "N12=O13", "length_angstrom": 1.222}
{"bond": "N12-O14", "length_angstrom": 1.220}
{"bond": "C11:C15", "length_angstrom": 1.366}
{"bond": "C15:C16", "length_angstrom": 1.414}
{"bond": "C16:N17", "length_angstrom": 1.360}
{"bond": "N17:C5", "length_angstrom": 1.312}
{"bond": "C16:C8", "length_angstrom": 1.417}

{"angle": "C1-O2-C3", "value_degrees": 114.1}
{"angle": "O2-C3-O4", "value_degrees": 124.6}
{"angle": "O2-C3-C5", "value_degrees": 113.1}
{"angle": "O4-C3-C5", "value_degrees": 122.3}
{"angle": "C3-C5-C6", "value_degrees": 117.1}
{"angle": "C3-C5-N17", "value_degrees": 118.5}
{"angle": "C6-C5-N17", "value_degrees": 124.4}
{"angle": "C5-C6-C7", "value_degrees": 118.6}
{"angle": "C6-C7-C8", "value_degrees": 119.1}
{"angle": "C7-C8-C9", "value_degrees": 122.9}
{"angle": "C7-C8-C16", "value_degrees": 117.6}
{"angle": "C9-C8-C16", "value_degrees": 119.5}
{"angle": "C8-C9-C10", "value_degrees": 120.7}
{"angle": "C9-C10-C11", "value_degrees": 118.6}

## OCCCCOC(F)(F)F

{"bond": "O1-C2", "length_angstrom": 1.423}
{"bond": "C2-C3", "length_angstrom": 1.511}
{"bond": "C3-C4", "length_angstrom": 1.522}
{"bond": "C4-C5", "length_angstrom": 1.507}
{"bond": "C5-O6", "length_angstrom": 1.444}
{"bond": "O6-C7", "length_angstrom": 1.333}
{"bond": "C7-F8", "length_angstrom": 1.340}
{"bond": "C7-F9", "length_angstrom": 1.340}
{"bond": "C7-F10", "length_angstrom": 1.322}

{"angle": "O1-C2-C3", "value_degrees": 107.8}
{"angle": "C2-C3-C4", "value_degrees": 112.2}
{"angle": "C3-C4-C5", "value_degrees": 113.0}
{"angle": "C4-C5-O6", "value_degrees": 107.4}
{"angle": "C5-O6-C7", "value_degrees": 115.2}
{"angle": "O6-C7-F8", "value_degrees": 112.8}
{"angle": "O6-C7-F9", "value_degrees": 112.8}
{"angle": "O6-C7-F10", "value_degrees": 108.6}
{"angle": "F8-C7-F9", "value_degrees": 106.3}
{"angle": "F8-C7-F10", "value_degrees": 108.1}
{"angle": "F9-C7-F10", "value_degrees": 108.1}

## CO[C@H]1NC[C@]2(F)CC[C@@H](SC)[C@@H]12

{"bond": "C1-O2", "length_angstrom": 1.411}
{"bond": "O2-C3", "length_angstrom": 1.399}
{"bond": "C3-N4", "length_angstrom": 1.470}
{"bond": "N4-C5", "length_angstrom": 1.483}
{"bond": "C5-C6", "length_angstrom": 1.512}
{"bond": "C6-F7", "length_angstrom": 1.402}
{"bond": "C6-C8", "length_angstrom": 1.512}
{"bond": "C8-C9", "length_angstrom": 1.547}
{"bond": "C9-C10", "length_angstrom": 1.562}
{"bond": "C10-S11", "length_angstrom": 1.805}
{"bond": "S11-C12", "length_angstrom": 1.798}
{"bond": "C10-C13", "length_angstrom": 1.541}
{"bond": "C13-C3", "length_angstrom": 1.521}
{"bond": "C13-C6", "length_angstrom": 1.514}

{"angle": "C1-O2-C3", "value_degrees": 112.2}
{"angle": "O2-C3-N4", "value_degrees": 112.3}
{"angle": "O2-C3-C13", "value_degrees": 111.2}
{"angle": "N4-C3-C13", "value_degrees": 102.4}
{"angle": "C3-N4-C5", "value_degrees": 111.2}
{"angle": "N4-C5-C6", "value_degrees": 103.2}
{"angle": "C5-C6-F7", "value_degrees": 107.6}
{"angle": "C5-C6-C8", "value_degrees": 127.1}
{"angle": "C5-C6-C13", "value_degrees": 102.4}
{"angle": "F7-C6-C8", "value_degrees": 106.3}
{"angle": "F7-C6-C13", "value_degrees": 109.9}
{"angle": "C8-C6-C13", "value_degrees": 102.8}
{"angle": "C6-C8-C9", "value_degrees": 101.3}
{"angle": "C8-C9-C10", "value_degrees": 107.1}

## CN(C#N)c1cnsn1

{"bond": "C1-N2", "length_angstrom": 1.461}
{"bond": "N2-C3", "length_angstrom": 1.334}
{"bond": "C3#N4", "length_angstrom": 1.162}
{"bond": "N2-C5", "length_angstrom": 1.388}
{"bond": "C5:C6", "length_angstrom": 1.428}
{"bond": "C6:N7", "length_angstrom": 1.316}
{"bond": "N7:S8", "length_angstrom": 1.628}
{"bond": "S8:N9", "length_angstrom": 1.635}
{"bond": "N9:C5", "length_angstrom": 1.315}

{"angle": "C1-N2-C3", "value_degrees": 120.4}
{"angle": "C1-N2-C5", "value_degrees": 119.9}
{"angle": "C3-N2-C5", "value_degrees": 119.3}
{"angle": "N2-C3-N4", "value_degrees": 179.3}
{"angle": "N2-C5-C6", "value_degrees": 125.3}
{"angle": "N2-C5-N9", "value_degrees": 120.2}
{"angle": "C6-C5-N9", "value_degrees": 114.5}
{"angle": "C5-C6-N7", "value_degrees": 112.7}
{"angle": "C6-N7-S8", "value_degrees": 107.6}
{"angle": "N7-S8-N9", "value_degrees": 98.9}
{"angle": "S8-N9-C5", "value_degrees": 106.4}